Isomers (calculated, isolated molecules, 298.15 K, ±0.02 eV)

C5H4N2O4:

isomer,enthalpy above the lowest of these (eV)
CC(=O)c1nc([N+](=O)[O-])co1,3.231
O=C(O)NC(=O)c1ccon1,0.000

C9H9NS:

isomer,enthalpy above the lowest of these (eV)
CC#C/C=N\Cc1cccs1,3.057
C#CCSCc1ccncc1,2.589
CC#Cc1cccnc1SC,2.113
S/C=C\C=N\c1ccccc1,1.458
Cc1ccc(C)c2scnc12,0.000

C7H14NO2P:

isomer,enthalpy above the lowest of these (eV)
COC[C@@](O)(C#N)CP(C)C,1.358
CP(C)[C@@H](O)/C=C/C(=O)CN,1.333
C/N=C(\COC(C)=O)P(C)C,0.869
CP(C)N[C@@H](C(=O)O)C1CC1,0.566
CN(C)C(=O)CC(=O)P(C)C,0.513
CP(C)[C@@H]1CN[C@@H](C(=O)O)C1,0.012
CC(=O)CC(=O)NCP(C)C,0.000